Computed torsional profiles (gas phase, the rest relaxed at each angle, atoms numbered as in the SMILES, hydrogens last, ±0.004 eV)

[C-]#[N+]CCF:

N2-C3-C4-F5 angle (degrees)	torsional energy (eV)
-150	0.067
-120	0.136
-90	0.057
-60	0.016
-30	0.156
0	0.279
30	0.156
60	0.016
90	0.057
120	0.136
150	0.067
180	0.000

CC(=O)CF:

C1-C2-C4-F5 angle (degrees)	torsional energy (eV)
-150	0.134
-120	0.205
-90	0.180
-60	0.097
-30	0.024
0	0.000
30	0.024
60	0.097
90	0.180
120	0.205
150	0.134
180	0.092

O=C[C@@H]1CC=CC(=O)C1:

O1-C2-C3-C4 angle (degrees)	torsional energy (eV)
-150	0.070
-120	0.048
-90	0.058
-60	0.072
-30	0.038
0	0.000
30	0.029
60	0.070
90	0.052
120	0.027
150	0.055
180	0.091